**Reaction thermochemistry (computed, gas phase, 298.15 K, from a machine-learned potential, ±0.04 eV)**

reaction,type,heat of reaction (eV),ΔG (eV)
CC(C)c1ccc2ccc(CO)nc2c1 + nitric acid (O[N+](=O)[O-]) → CC(C)c1cc2nc(CO)ccc2cc1[N+](=O)[O-] + water (O),nitration of the aromatic ring with nitric acid,-1.140,-1.069
CC(C)c1ccc2ccc(CO)nc2c1 → CC(C)c1ccc2ccc(C=O)nc2c1 + hydrogen ([H][H]),loss of hydrogen from the alcohol,0.780,0.406
CC(C)c1ccc2ccc(Cl)cc2n1 + nitric acid (O[N+](=O)[O-]) → CC(C)c1ccc2ccc(Cl)c([N+](=O)[O-])c2n1 + water (O),nitration of the aromatic ring with nitric acid,-0.966,-0.913
CC(C)c1ccc2ccc(Cl)cc2n1 + methane (C) → propane (CCC) + Cc1ccc2ccc(Cl)cc2n1,exchange of groups with methane,0.176,0.070
CC(C)c1ccc2ccc(F)nc2c1 + chlorine (ClCl) → CC(C)(Cl)c1ccc2ccc(F)nc2c1 + hydrogen chloride (Cl),chlorination of a saturated carbon,-1.350,-1.294
CC(C)c1ccc2ccc(F)nc2c1 + chlorine (ClCl) → CC(C)c1ccc2ccc(F)nc2c1Cl + hydrogen chloride (Cl),chlorination of the aromatic ring,-1.155,-1.121
CC(C)c1ccc2ccc(N)cc2n1 + chlorine (ClCl) → CC(C)(Cl)c1ccc2ccc(N)cc2n1 + hydrogen chloride (Cl),chlorination of a saturated carbon,-1.374,-1.320
CC(C)c1ccc2ccc(N)cc2n1 + methane (C) → ethane (CC) + CCc1ccc2ccc(N)cc2n1,exchange of groups with methane,0.184,0.132
CC(C)c1ccc2ccc(N)nc2c1 + nitric acid (O[N+](=O)[O-]) → CC(C)c1cc2nc(N)ccc2cc1[N+](=O)[O-] + water (O),nitration of the aromatic ring with nitric acid,-1.204,-1.135
CC(C)c1ccc2ccc(N)nc2c1 + chlorine (ClCl) → CC(C)c1cc2nc(N)ccc2cc1Cl + hydrogen chloride (Cl),chlorination of the aromatic ring,-1.229,-1.208
CC(C)c1ccc2ccc(O)cc2n1 + chlorine (ClCl) → CC(C)c1ccc2cc(Cl)c(O)cc2n1 + hydrogen chloride (Cl),chlorination of the aromatic ring,-1.277,-1.248
CC(C)c1ccc2ccc(O)cc2n1 + methane (C) → ethane (CC) + CCc1ccc2ccc(O)cc2n1,exchange of groups with methane,0.184,0.131